## Enthalpies of homolysis (computed, gas phase, 298.15 K, some bonds left out, from a machine-learned potential, ±2 kJ/mol)

### C#CCCC(=O)Oc1ccccc1

| bond | radicals formed | enthalpy of homolysis (kJ/mol) |
| --- | --- | --- |
| C-C | [C]#C + [CH2]CC(=O)Oc1ccccc1 | 523.0 |
| C-C | C#C[CH2] + [CH2]C(=O)Oc1ccccc1 | 314.5 |
| C-O | C#CCC[C]=O + [O]c1ccccc1 | 320.0 |
| C-O | C#CCCC([O])=O + [c]1ccccc1 | 423.4 |
| C-H | [C]#CCCC(=O)Oc1ccccc1 + [H] | 557.9 |
| C-H | C#C[CH]CC(=O)Oc1ccccc1 + [H] | 375.1 |
| C-H | C#CC[CH]C(=O)Oc1ccccc1 + [H] | 398.5 |
| C-H | C#CCCC(=O)Oc1[c]cccc1 + [H] | 476.0 |
| C-H | C#CCCC(=O)Oc1c[c]ccc1 + [H] | 472.6 |
| C-H | C#CCCC(=O)Oc1cc[c]cc1 + [H] | 474.5 |

### CC(C)(C(=O)O)c1ccccc1

| bond | radicals formed | enthalpy of homolysis (kJ/mol) |
| --- | --- | --- |
| C-C | [CH3] + C[C](C(=O)O)c1ccccc1 | 327.8 |
| C-C | C[C](C)c1ccccc1 + O=[C]O | 326.0 |
| C-O | CC(C)([C]=O)c1ccccc1 + [OH] | 453.0 |
| C-C | C[C](C)C(=O)O + [c]1ccccc1 | 378.5 |
| C-H | [CH2]C(C)(C(=O)O)c1ccccc1 + [H] | 427.8 |
| O-H | CC(C)(C([O])=O)c1ccccc1 + [H] | 456.4 |
| C-H | CC(C)(C(=O)O)c1[c]cccc1 + [H] | 467.7 |
| C-H | CC(C)(C(=O)O)c1c[c]ccc1 + [H] | 470.7 |
| C-H | CC(C)(C(=O)O)c1cc[c]cc1 + [H] | 472.8 |

### Nc1ccc(-c2cc(=O)c3ccccc3o2)cc1

| bond | radicals formed | enthalpy of homolysis (kJ/mol) |
| --- | --- | --- |
| C-N | [NH2] + O=c1cc(-c2cc[c]cc2)oc2ccccc12 | 442.1 |
| C-C | Nc1cc[c]cc1 + O=c1c[c]oc2ccccc12 | 511.0 |
| N-H | [NH]c1ccc(-c2cc(=O)c3ccccc3o2)cc1 + [H] | 381.0 |
| C-H | Nc1[c]cc(-c2cc(=O)c3ccccc3o2)cc1 + [H] | 474.6 |
| C-H | Nc1c[c]c(-c2cc(=O)c3ccccc3o2)cc1 + [H] | 469.5 |
| C-H | Nc1ccc(-c2[c]c(=O)c3ccccc3o2)cc1 + [H] | 483.6 |
| C-H | Nc1ccc(-c2cc(=O)c3[c]cccc3o2)cc1 + [H] | 482.4 |
| C-H | Nc1ccc(-c2cc(=O)c3c[c]ccc3o2)cc1 + [H] | 474.5 |
| C-H | Nc1ccc(-c2cc(=O)c3cc[c]cc3o2)cc1 + [H] | 472.6 |
| C-H | Nc1ccc(-c2cc(=O)c3ccc[c]c3o2)cc1 + [H] | 481.0 |

### CCNC(=O)c1cccc(Cc2ccccc2)c1

| bond | radicals formed | enthalpy of homolysis (kJ/mol) |
| --- | --- | --- |
| C-C | [CH3] + [CH2]NC(=O)c1cccc(Cc2ccccc2)c1 | 348.0 |
| C-N | [CH2]C + [NH]C(=O)c1cccc(Cc2ccccc2)c1 | 395.3 |
| C-N | CC[NH] + O=[C]c1cccc(Cc2ccccc2)c1 | 403.5 |
| C-C | CCN[C]=O + [c]1cccc(Cc2ccccc2)c1 | 424.7 |
| C-C | CCNC(=O)c1c[c]ccc1 + [CH2]c1ccccc1 | 382.1 |
| C-C | [CH2]c1cccc(C(=O)NCC)c1 + [c]1ccccc1 | 381.5 |
| C-H | [CH2]CNC(=O)c1cccc(Cc2ccccc2)c1 + [H] | 428.5 |
| C-H | C[CH]NC(=O)c1cccc(Cc2ccccc2)c1 + [H] | 388.0 |
| N-H | CC[N]C(=O)c1cccc(Cc2ccccc2)c1 + [H] | 446.9 |
| C-H | CCNC(=O)c1[c]ccc(Cc2ccccc2)c1 + [H] | 465.3 |
| C-H | CCNC(=O)c1c[c]cc(Cc2ccccc2)c1 + [H] | 470.9 |
| C-H | CCNC(=O)c1cc[c]c(Cc2ccccc2)c1 + [H] | 471.2 |
| C-H | CCNC(=O)c1cccc([CH]c2ccccc2)c1 + [H] | 349.5 |
| C-H | CCNC(=O)c1cccc(Cc2[c]cccc2)c1 + [H] | 471.4 |
| C-H | CCNC(=O)c1cccc(Cc2c[c]ccc2)c1 + [H] | 470.8 |
| C-H | CCNC(=O)c1cccc(Cc2cc[c]cc2)c1 + [H] | 472.4 |
| C-H | CCNC(=O)c1[c]c(Cc2ccccc2)ccc1 + [H] | 463.6 |

### O=[N+]([O-])c1ncco1

| bond | radicals formed | enthalpy of homolysis (kJ/mol) |
| --- | --- | --- |
| C-H | O=[N+]([O-])c1n[c]co1 + [H] | 502.4 |
| C-H | O=[N+]([O-])c1nc[c]o1 + [H] | 511.4 |
| C-N | O=[N+][O-] + [c]1ncco1 | 286.5 |

### CC(=O)c1cccc(NCC(=O)O)c1

| bond | radicals formed | enthalpy of homolysis (kJ/mol) |
| --- | --- | --- |
| C-C | [CH3] + O=[C]c1cccc(NCC(=O)O)c1 | 355.9 |
| C-C | C[C]=O + O=C(O)CNc1c[c]ccc1 | 411.6 |
| C-N | CC(=O)c1c[c]ccc1 + [NH]CC(=O)O | 425.4 |
| C-N | CC(=O)c1cccc([NH])c1 + [CH2]C(=O)O | 294.0 |
| C-C | [CH2]Nc1cccc(C(C)=O)c1 + O=[C]O | 351.4 |
| C-O | CC(=O)c1cccc(NC[C]=O)c1 + [OH] | 463.6 |
| C-H | [CH2]C(=O)c1cccc(NCC(=O)O)c1 + [H] | 406.5 |
| C-H | CC(=O)c1[c]ccc(NCC(=O)O)c1 + [H] | 472.8 |
| C-H | CC(=O)c1c[c]cc(NCC(=O)O)c1 + [H] | 471.5 |
| C-H | CC(=O)c1cc[c]c(NCC(=O)O)c1 + [H] | 474.6 |
| N-H | CC(=O)c1cccc([N]CC(=O)O)c1 + [H] | 374.3 |
| C-H | CC(=O)c1cccc(N[CH]C(=O)O)c1 + [H] | 331.4 |
| C-H | CC(=O)c1[c]c(NCC(=O)O)ccc1 + [H] | 473.2 |

### COC(=O)CNC(=O)c1cccc([N+](=O)[O-])c1

| bond | radicals formed | enthalpy of homolysis (kJ/mol) |
| --- | --- | --- |
| C-O | [CH3] + [O]C(=O)CNC(=O)c1cccc([N+](=O)[O-])c1 | 378.7 |
| C-O | C[O] + O=[C]CNC(=O)c1cccc([N+](=O)[O-])c1 | 427.4 |
| C-C | CO[C]=O + [CH2]NC(=O)c1cccc([N+](=O)[O-])c1 | 365.0 |
| C-N | [CH2]C(=O)OC + [NH]C(=O)c1cccc([N+](=O)[O-])c1 | 385.0 |
| C-N | COC(=O)C[NH] + O=[C]c1cccc([N+](=O)[O-])c1 | 411.3 |
| C-C | COC(=O)CN[C]=O + O=[N+]([O-])c1c[c]ccc1 | 427.7 |
| C-H | [CH2]OC(=O)CNC(=O)c1cccc([N+](=O)[O-])c1 + [H] | 419.4 |
| C-H | COC(=O)[CH]NC(=O)c1cccc([N+](=O)[O-])c1 + [H] | 354.7 |
| N-H | COC(=O)C[N]C(=O)c1cccc([N+](=O)[O-])c1 + [H] | 457.0 |
| C-H | COC(=O)CNC(=O)c1[c]ccc([N+](=O)[O-])c1 + [H] | 470.2 |
| C-H | COC(=O)CNC(=O)c1c[c]cc([N+](=O)[O-])c1 + [H] | 475.4 |
| C-H | COC(=O)CNC(=O)c1cc[c]c([N+](=O)[O-])c1 + [H] | 484.5 |
| C-H | COC(=O)CNC(=O)c1[c]c([N+](=O)[O-])ccc1 + [H] | 477.2 |
| C-N | COC(=O)CNC(=O)c1c[c]ccc1 + O=[N+][O-] | 305.7 |

### CC(=O)C(O)S

| bond | radicals formed | enthalpy of homolysis (kJ/mol) |
| --- | --- | --- |
| C-C | [CH3] + O=[C]C(O)S | 370.8 |
| C-C | C[C]=O + O[CH]S | 327.1 |
| C-O | CC(=O)[CH]S + [OH] | 332.2 |
| C-S | CC(=O)[CH]O + [SH] | 237.0 |
| C-H | [CH2]C(=O)C(O)S + [H] | 401.9 |
| C-H | CC(=O)[C](O)S + [H] | 328.7 |
| O-H | CC(=O)C([O])S + [H] | 443.9 |
| S-H | CC(=O)C(O)[S] + [H] | 367.9 |